Computed deprotonation enthalpies of C#CCCC(C)CO (gas phase, 298.15 K, from a machine-learned potential, ±1.9 kJ/mol)

ion formed: atom, deprotonation enthalpy (kJ/mol)
[C-]#CCCC(C)CO: C, 1546
C#CCCC(C)C[O-]: O, 1553